Reaction enthalpies from bond strengths, computed (isolated molecules, 298.15 K, bond dissociation enthalpies in kJ/mol, ±1.8 kJ/mol)

N#CCC#N + F → N#CCF + C#N
Broken: C-C in N#CCC#N 442.8, F-H in F 570.3
Formed: C-F in N#CCF 412.9, C-H in C#N 528.3
ΔH = 1013.1 - 941.2 = 71.9 kJ/mol